Bonds broken and formed, computed (gas phase, 298.15 K, bond dissociation enthalpies in kJ/mol, machine-learned potential, ±3 kJ/mol)

Cc1cccc(C(=O)NCC(C)(C)C)c1 + [H][H] (hydrogen) → Cc1cccc(C(N)=O)c1 + CC(C)(C)C (neopentane)
Broken: N-C in Cc1cccc(C(=O)NCC(C)(C)C)c1 401.4, H-H in [H][H] (hydrogen) 435.4
Formed: N-H in Cc1cccc(C(N)=O)c1 461.7, C-H in CC(C)(C)C (neopentane) 428.9
ΔH = 836.8 - 890.6 = -53.8 kJ/mol

Cc1cccc(C(=O)NCN(C)C)c1 + Cl (hydrogen chloride) → CN(C)CCl + Cc1cccc(C(N)=O)c1
Broken: C-N in Cc1cccc(C(=O)NCN(C)C)c1 372.1, Cl-H in Cl (hydrogen chloride) 431.1
Formed: C-Cl in CN(C)CCl 342.6, N-H in Cc1cccc(C(N)=O)c1 461.7
ΔH = 803.2 - 804.3 = -1.1 kJ/mol

N#CCNC(=O)c1cccc(C2CC2)c1 + OO (hydrogen peroxide) → Oc1cccc(C2CC2)c1 + N#CCNC(=O)O
Broken: C-C in N#CCNC(=O)c1cccc(C2CC2)c1 429.8, O-O in OO (hydrogen peroxide) 209.5
Formed: C-O in Oc1cccc(C2CC2)c1 466.0, C-O in N#CCNC(=O)O 461.1
ΔH = 639.3 - 927.1 = -287.8 kJ/mol